# Enthalpies of isomers of C8H12OS, calculated (isolated molecules, 298.15 K, from a machine-learned potential, ±0.009 eV)

| isomer | relative enthalpy (eV) |
| --- | --- |
| C1C[C@H]2[C@H]3CC[C@@H]3S[C@H]2O1 | 0.000 |
| C1C[C@H]2[C@@H]3CC[C@H]3S[C@H]2O1 | 0.051 |
| C1C[C@H]2[C@@H]3CC[C@H]3S[C@@H]2O1 | 0.703 |
| C1C[C@H]2[C@H]3CC[C@@H]3S[C@@H]2O1 | 1.101 |